Calculated enthalpies of isomers (gas phase, 298.15 K)

C12H19F3N2O2S (±1.3 kJ/mol):

| isomer | enthalpy above the lowest of these (kJ/mol) |
| --- | --- |
| CC(=O)N[C@H]1C[C@H](C(F)(F)F)C[C@@](CN)(C(=O)S)[C@@H]1C | 0 |
| CC(=O)N[C@H]1C[C@H](C(F)(F)F)C[C@@](CN)(C(=O)S)[C@H]1C | 5 |
| CC(=O)N[C@H]1C[C@H](C(F)(F)F)C[C@](CN)(C(=O)S)[C@H]1C | 10 |
| CC(=O)N[C@H]1C[C@H](C(F)(F)F)C[C@](CN)(C(=O)S)[C@@H]1C | 11 |

C17H27NO4 (±1.3 kJ/mol):

| isomer | enthalpy above the lowest of these (kJ/mol) |
| --- | --- |
| CCO[C@H]1[C@H](CC)C[C@]2(CN)O[C@H](Oc3ccco3)CC[C@H]12 | 0 |
| CCO[C@H]1[C@H](CC)C[C@@]2(CN)O[C@H](Oc3ccco3)CC[C@@H]12 | 6 |
| CCO[C@H]1[C@H](CC)C[C@@]2(CN)O[C@H](Oc3ccco3)CC[C@H]12 | 25 |
| CCO[C@H]1[C@H](CC)C[C@]2(CN)O[C@H](Oc3ccco3)CC[C@@H]12 | 36 |

C12H22ClNO (±3 kJ/mol):

| isomer | enthalpy above the lowest of these (kJ/mol) |
| --- | --- |
| CC(=O)N[C@H]1C[C@@H](Cl)CC[C@H]1C(C)(C)C | 0 |
| CN(C)[C@]12CCCO[C@@H]1CCC[C@@H](Cl)C2 | 175 |

C13H11F3S (±1.1 kJ/mol):

| isomer | enthalpy above the lowest of these (kJ/mol) |
| --- | --- |
| FC(F)(F)c1ccc(/C=C/C=C/C=C\S)cc1 | 0 |
| FC(F)(F)c1ccc(/C=C/C=C/C=C/S)cc1 | 0 |
| FC(F)(F)c1ccc(/C=C/C=C\C=C\S)cc1 | 6 |
| FC(F)(F)c1ccc(/C=C/C=C\C=C/S)cc1 | 7 |

C6H11N2PS (±1.9 kJ/mol):

| isomer | enthalpy above the lowest of these (kJ/mol) |
| --- | --- |
| Cc1nc(CP(C)C)ns1 | 0 |
| CSc1nc[nH]c1P(C)C | 33 |
| CSc1[nH]cnc1P(C)C | 36 |
| CSc1cc(P(C)C)[nH]n1 | 84 |
| C#CCNC(=S)NP(C)C | 152 |

C9H9NO3S (±1 kJ/mol):

| isomer | enthalpy above the lowest of these (kJ/mol) |
| --- | --- |
| NC(=O)/C=C/C(=O)OCc1cccs1 | 0 |
| NC(=O)/C=C\C(=O)OCc1cccs1 | 8 |

C12H13NO2 (±1 kJ/mol):

| isomer | enthalpy above the lowest of these (kJ/mol) |
| --- | --- |
| O=C(N[C@H]1O[C@H]2CC[C@@H]12)c1ccccc1 | 0 |
| O=C(N[C@H]1O[C@@H]2CC[C@@H]21)c1ccccc1 | 0 |

C8H14BrNOS (±0.9 kJ/mol):

| isomer | enthalpy above the lowest of these (kJ/mol) |
| --- | --- |
| CC(=O)N[C@]1(Br)CCC[C@H](C)S1 | 0 |
| CC(=O)N[C@]1(Br)CCC[C@@H](C)S1 | 13 |